Tautomeric equilibria (computed, isolated molecules, 298.15 K, ±0.018 eV)

| tautomer A | tautomer B | ΔH (A to B) (eV) | ΔG (A to B) (eV) |
| --- | --- | --- | --- |
| CC(C)CC(=O)OCS | CC(C)C=C(O)OCS | 1.235 | 1.221 |